## Computed isomers (gas phase, 298.15 K, ±0.012 eV)

### C11H23N3O3S

isomer: enthalpy above the lowest of these (eV)
- NS(=O)(=O)[C@H](O)[C@@H]1CC[C@H]2CCCCN[C@@H]2NC1: 0.000
- NS(=O)(=O)[C@H](O)[C@H]1CC[C@@H]2CCCCN[C@H]2NC1: 0.061
- NS(=O)(=O)[C@H](O)[C@H]1CC[C@H]2CCCCN[C@@H]2NC1: 0.194
- NS(=O)(=O)[C@H](O)[C@H]1CC[C@H]2CCCCN[C@H]2NC1: 0.237

### C9H12N4O5S

- C[C@H](n1cnnn1)[C@]1(C(=O)OC(=O)O)COCSC1: 0.000
- C[C@H](n1cnnn1)[C@@]1(C(=O)OC(=O)O)COCSC1: 0.017